Bond strengths (calculated, isolated molecules, 298.15 K, ±0.5 kcal/mol)

CC(C)(C)CC=NCC(F)(F)F

| bond | radicals formed | bond dissociation enthalpy (kcal/mol) |
| --- | --- | --- |
| C-N | CC(C)(C)CC=[N] + [CH2]C(F)(F)F | 76.3 |
| C-C | C[C](C)C (tert-butyl radical) + [CH2]C=NCC(F)(F)F | 76.4 |
| C-C | [CH3] (methyl radical) + C[C](C)CC=NCC(F)(F)F | 87.1 |
| C-C | [CH2]N=CCC(C)(C)C + F[C](F)F | 88.0 |
| C-H | CC(C)(C)[CH]C=NCC(F)(F)F + [H] (hydrogen atom) | 89.2 |
| C-H | CC(C)(C)CC=N[CH]C(F)(F)F + [H] (hydrogen atom) | 90.5 |
| C-C | [CH2]C(C)(C)C + [CH]=NCC(F)(F)F | 92.3 |
| C-H | CC(C)(C)C[C]=NCC(F)(F)F + [H] (hydrogen atom) | 97.1 |
| C-H | [CH2]C(C)(C)CC=NCC(F)(F)F + [H] (hydrogen atom) | 102.7 |
| C-F | CC(C)(C)CC=NC[C](F)F + [F] (fluorine atom) | 127.6 |

CC(C)(C)CC=NCC(N)=O

| bond | radicals formed | bond dissociation enthalpy (kcal/mol) |
| --- | --- | --- |
| C-N | CC(C)(C)CC=[N] + [CH2]C(N)=O | 73.4 |
| C-C | C[C](C)C (tert-butyl radical) + [CH2]C=NCC(N)=O | 75.7 |
| C-C | [CH2]N=CCC(C)(C)C + N[C]=O | 77.5 |
| C-H | CC(C)(C)CC=N[CH]C(N)=O + [H] (hydrogen atom) | 83.8 |
| C-C | [CH3] (methyl radical) + C[C](C)CC=NCC(N)=O | 87.4 |
| C-H | CC(C)(C)[CH]C=NCC(N)=O + [H] (hydrogen atom) | 89.2 |
| C-C | [CH2]C(C)(C)C + [CH]=NCC(N)=O | 92.3 |
| C-H | CC(C)(C)C[C]=NCC(N)=O + [H] (hydrogen atom) | 97.4 |
| C-N | CC(C)(C)CC=NC[C]=O + [NH2] (amino radical) | 101.8 |
| C-H | [CH2]C(C)(C)CC=NCC(N)=O + [H] (hydrogen atom) | 102.0 |
| N-H | CC(C)(C)CC=NCC([NH])=O + [H] (hydrogen atom) | 115.8 |

CC(C)(C)CC=NCCO

| bond | radicals formed | bond dissociation enthalpy (kcal/mol) |
| --- | --- | --- |
| C-C | C[C](C)C (tert-butyl radical) + [CH2]C=NCCO | 75.5 |
| C-N | CC(C)(C)CC=[N] + [CH2]CO | 76.9 |
| C-C | [CH2]N=CCC(C)(C)C + [CH2]O | 76.9 |
| C-H | CC(C)(C)CC=N[CH]CO + [H] (hydrogen atom) | 86.4 |
| C-C | [CH3] (methyl radical) + C[C](C)CC=NCCO | 87.2 |
| C-H | CC(C)(C)[CH]C=NCCO + [H] (hydrogen atom) | 88.5 |
| C-C | [CH2]C(C)(C)C + [CH]=NCCO | 91.1 |
| C-H | CC(C)(C)CC=NC[CH]O + [H] (hydrogen atom) | 94.8 |
| C-O | [CH2]CN=CCC(C)(C)C + [OH] (hydroxyl radical) | 96.4 |
| C-H | CC(C)(C)C[C]=NCCO + [H] (hydrogen atom) | 96.7 |
| C-H | [CH2]C(C)(C)CC=NCCO + [H] (hydrogen atom) | 102.8 |
| O-H | CC(C)(C)CC=NCC[O] + [H] (hydrogen atom) | 106.0 |

CC(C)(C)CC=NCCc1ccccc1

| bond | radicals formed | bond dissociation enthalpy (kcal/mol) |
| --- | --- | --- |
| C-C | [CH2]N=CCC(C)(C)C + [CH2]c1ccccc1 (benzyl radical) | 68.0 |
| C-C | C[C](C)C (tert-butyl radical) + [CH2]C=NCCc1ccccc1 | 76.6 |
| C-N | CC(C)(C)CC=[N] + [CH2]Cc1ccccc1 | 77.3 |
| C-C | [CH3] (methyl radical) + C[C](C)CC=NCCc1ccccc1 | 87.4 |
| C-H | CC(C)(C)CC=N[CH]Cc1ccccc1 + [H] (hydrogen atom) | 87.5 |
| C-H | CC(C)(C)[CH]C=NCCc1ccccc1 + [H] (hydrogen atom) | 90.5 |
| C-H | CC(C)(C)CC=NC[CH]c1ccccc1 + [H] (hydrogen atom) | 90.7 |
| C-C | [CH2]C(C)(C)C + [CH]=NCCc1ccccc1 | 92.1 |
| C-H | CC(C)(C)C[C]=NCCc1ccccc1 + [H] (hydrogen atom) | 96.3 |
| C-H | [CH2]C(C)(C)CC=NCCc1ccccc1 + [H] (hydrogen atom) | 102.2 |
| C-C | [CH2]CN=CCC(C)(C)C + [c]1ccccc1 (phenyl radical) | 105.1 |
| C-H | CC(C)(C)CC=NCCc1[c]cccc1 + [H] (hydrogen atom) | 112.0 |
| C-H | CC(C)(C)CC=NCCc1c[c]ccc1 + [H] (hydrogen atom) | 112.5 |
| C-H | CC(C)(C)CC=NCCc1cc[c]cc1 + [H] (hydrogen atom) | 112.9 |

CC(C)(C)CC=NCCl

| bond | radicals formed | bond dissociation enthalpy (kcal/mol) |
| --- | --- | --- |
| C-Cl | [CH2]N=CCC(C)(C)C + [Cl] (chlorine atom) | 71.9 |
| C-N | CC(C)(C)CC=[N] + [CH2]Cl | 72.6 |
| C-C | C[C](C)C (tert-butyl radical) + [CH2]C=NCCl | 73.3 |
| C-H | CC(C)(C)CC=N[CH]Cl + [H] (hydrogen atom) | 85.3 |
| C-C | [CH3] (methyl radical) + C[C](C)CC=NCCl | 87.2 |
| C-H | CC(C)(C)[CH]C=NCCl + [H] (hydrogen atom) | 88.9 |
| C-C | [CH2]C(C)(C)C + [CH]=NCCl | 92.3 |
| C-H | CC(C)(C)C[C]=NCCl + [H] (hydrogen atom) | 97.2 |
| C-H | [CH2]C(C)(C)CC=NCCl + [H] (hydrogen atom) | 102.6 |

CC(C)(C)CC=NCF

| bond | radicals formed | bond dissociation enthalpy (kcal/mol) |
| --- | --- | --- |
| C-C | C[C](C)C (tert-butyl radical) + [CH2]C=NCF | 75.7 |
| C-N | CC(C)(C)CC=[N] + [CH2]F | 80.5 |
| C-H | CC(C)(C)CC=N[CH]F + [H] (hydrogen atom) | 85.4 |
| C-C | [CH3] (methyl radical) + C[C](C)CC=NCF | 87.3 |
| C-H | CC(C)(C)[CH]C=NCF + [H] (hydrogen atom) | 89.3 |
| C-C | [CH2]C(C)(C)C + [CH]=NCF | 93.3 |
| C-H | CC(C)(C)C[C]=NCF + [H] (hydrogen atom) | 98.6 |
| C-H | [CH2]C(C)(C)CC=NCF + [H] (hydrogen atom) | 102.7 |
| C-F | [CH2]N=CCC(C)(C)C + [F] (fluorine atom) | 104.7 |